**Calculated heats of reaction (isolated molecules, 298.15 K, from a machine-learned potential, ±3 kJ/mol)**

| reaction | reaction enthalpy (kJ/mol) | Gibbs energy of reaction (kJ/mol) | log10 K |
| --- | --- | --- | --- |
| O=NCCc1ccc([N+](=O)[O-])cc1 + ClCl ⇌ O=NC(Cl)Cc1ccc([N+](=O)[O-])cc1 + Cl | -118.8 | -113.5 | 19.9 |
| O=NCCc1ccc([N+](=O)[O-])cc1 + 3 [H][H] ⇌ Nc1ccc(CCN=O)cc1 + 2 O | -456.8 | -443.8 | 77.8 |
| O=NCCc1ccc([N+](=O)[O-])cc1 + ClCl ⇌ O=NCCc1ccc([N+](=O)[O-])cc1Cl + Cl | -119.5 | -115.3 | 20.2 |
| O=NCCc1ccc([N+](=O)[O-])cc1 + O[N+](=O)[O-] ⇌ O=NCCc1ccc([N+](=O)[O-])c([N+](=O)[O-])c1 + O | -78.6 | -71.7 | 12.6 |